Effects of one substituent (calculated, gas phase, 298.15 K, machine-learned potential, ±2 kJ/mol)

Deprotonation enthalpy

| substituent | molecule | product | deprotonation enthalpy (kJ/mol) |
| --- | --- | --- | --- |
| carboxy | CC(=O)NCC(C#N)C(=O)O | CC(=O)NC[C-](C#N)C(=O)O | 1379.2 |
| methoxycarbonyl | COC(=O)C(C#N)CNC(C)=O | COC(=O)[C-](C#N)CNC(C)=O | 1394.8 |
| 4-methylphenyl | CC(=O)NCC(C#N)c1ccc(C)cc1 | CC(=O)NC[C-](C#N)c1ccc(C)cc1 | 1451.6 |
| phenoxy | CC(=O)NCC(C#N)Oc1ccccc1 | CC(=O)NC[C-](C#N)Oc1ccccc1 | 1493.9 |
| H | CC(=O)NCCC#N | CC(=O)NC[CH-]C#N | 1522.1 |
| tert-butyl | CC(=O)NCC(C#N)C(C)(C)C | CC(=O)NC[C-](C#N)C(C)(C)C | 1525.5 |

Proton affinity

| substituent | molecule | product | proton affinity (kJ/mol) |
| --- | --- | --- | --- |
| cyano | CSC(=O)CC#N | CSC(=[OH+])CC#N | 774.0 |
| H | CSC(C)=O | CSC(C)=[OH+] | 832.8 |
| 4-(trifluoromethyl)phenyl | CSC(=O)Cc1ccc(C(F)(F)F)cc1 | CSC(=[OH+])Cc1ccc(C(F)(F)F)cc1 | 841.5 |
| silyl | CSC(=O)C[SiH3] | CSC(=[OH+])C[SiH3] | 845.2 |
| phenoxy | CSC(=O)COc1ccccc1 | CSC(=[OH+])COc1ccccc1 | 849.0 |
| cyclobutyl | CSC(=O)CC1CCC1 | CSC(=[OH+])CC1CCC1 | 856.5 |
| carboxy | CSC(=O)CC(=O)O | CSC(=[OH+])CC(=O)O | 866.3 |
| 4-methylphenyl | CSC(=O)Cc1ccc(C)cc1 | CSC(=[OH+])Cc1ccc(C)cc1 | 871.6 |
| 4-methoxyphenyl | COc1ccc(CC(=O)SC)cc1 | COc1ccc(CC(=[OH+])SC)cc1 | 875.0 |
| hydroxymethyl | CSC(=O)CCO | CSC(=[OH+])CCO | 875.2 |
| acetyl | CSC(=O)CC(C)=O | CSC(=[OH+])CC(C)=O | 877.3 |
| methoxymethyl | COCCC(=O)SC | COCCC(=[OH+])SC | 893.0 |